Calculated conformers (isolated molecules, atoms numbered as in the SMILES, hydrogens last, machine-learned potential, ±0.1 kcal/mol):

C(=N/c1cccnn1)/[C@@]12CCCC[C@H]1CCC2

conformer,shape,ΔE (kcal/mol)
1,C1-N2-C3-C4 -121°; N2-C1-C9-C10 41°; C1 on C9 axial; C17 on C9 equatorial; C15 on C14 equatorial,0.00
2,C1-N2-C3-C4 123°; N2-C1-C9-C10 88°; C1 on C9 axial; C17 on C9 equatorial; C15 on C14 equatorial,0.73
3,C1-N2-C3-C4 89°; N2-C1-C9-C10 42°; C1 on C9 axial; C17 on C9 equatorial; C15 on C14 equatorial,1.85

C(=N\c1cccnn1)/[C@@]12CCCC[C@@H]1CCC2

conformer,shape,ΔE (kcal/mol)
1,C1-N2-C3-C4 144°; N2-C1-C9-C10 123°; C1 on C9 equatorial; C17 on C9 axial; C15 on C14 equatorial,0.00
2,C1-N2-C3-C4 143°; N2-C1-C9-C10 6°; C1 on C9 axial; C17 on C9 equatorial; C15 on C14 axial,0.02
3,C1-N2-C3-C4 145°; N2-C1-C9-C10 -127°; C1 on C9 axial; C17 on C9 equatorial; C15 on C14 axial,0.38
4,C1-N2-C3-C4 -144°; N2-C1-C9-C10 -116°; C1 on C9 equatorial; C17 on C9 axial; C15 on C14 equatorial,0.95
5,C1-N2-C3-C4 145°; N2-C1-C9-C10 -116°; C1 on C9 equatorial; C17 on C9 axial; C15 on C14 equatorial,1.04

C(=N\c1cccnn1)/[C@@]12CCCC[C@H]1CCC2

conformer,shape,ΔE (kcal/mol)
1,C1-N2-C3-C4 145°; N2-C1-C9-C10 19°; C1 on C9 axial; C17 on C9 equatorial; C15 on C14 equatorial,0.00
2,C1-N2-C3-C4 -144°; N2-C1-C9-C10 126°; C1 on C9 axial; C17 on C9 equatorial; C15 on C14 equatorial,0.10
3,C1-N2-C3-C4 -144°; N2-C1-C9-C10 -132°; C1 on C9 axial; C17 on C9 equatorial; C15 on C14 equatorial,0.28
4,C1-N2-C3-C4 -148°; N2-C1-C9-C10 123°,5.01

C(=N/c1ccn[nH]1)/[C@@H]1CCC[C@@H]2CCC[C@@H]21

conformer,shape,ΔE (kcal/mol)
1,C1-N2-C3-C4 -25°; N2-C1-C8-C9 -140°; C1 on C8 equatorial; C13 on C12 equatorial; C15 on C16 axial,0.00
2,C1-N2-C3-C4 25°; N2-C1-C8-C9 -95°; C1 on C8 equatorial; C13 on C12 equatorial; C15 on C16 axial,0.40
3,C1-N2-C3-C4 33°; N2-C1-C8-C9 -101°; C1 on C8 equatorial; C13 on C12 equatorial; C15 on C16 axial,0.45
4,C1-N2-C3-C4 -21°; N2-C1-C8-C9 -131°; C1 on C8 axial; C13 on C12 axial; C15 on C16 equatorial,3.37

C(=N\c1ccn[nH]1)/[C@@H]1CCCNC1

conformer,shape,ΔE (kcal/mol)
1,C1-N2-C3-C4 6°; N2-C1-C8-C9 123°; C1 on C8 equatorial,0.00
2,C1-N2-C3-C4 11°; N2-C1-C8-C9 -116°; C1 on C8 equatorial,0.42
3,C1-N2-C3-C4 -4°; N2-C1-C8-C9 121°; C1 on C8 equatorial,1.00
4,C1-N2-C3-C4 -17°; N2-C1-C8-C9 15°,6.12
5,C1-N2-C3-C4 11°; N2-C1-C8-C9 -119°,6.38

C(=N/c1ccncn1)/C1CCCCCC1

conformer,shape,ΔE (kcal/mol)
1,C1-N2-C3-C4 122°; N2-C1-C9-C10 -129°,0.00
2,C1-N2-C3-C4 122°; N2-C1-C9-C10 106°,0.14
3,C1-N2-C3-C4 119°; N2-C1-C9-C10 107°,0.22
4,C1-N2-C3-C4 -121°; N2-C1-C9-C10 -106°,0.25
5,C1-N2-C3-C4 -120°; N2-C1-C9-C10 126°,0.61